**Calculated deprotonation enthalpies of CCNS(C)(=O)=O (isolated molecules, 298.15 K, from a machine-learned potential, ±0.019 eV)**

ion formed: atom | deprotonation enthalpy (eV)
- CC[N-]S(C)(=O)=O: N | 15.089
- [CH2-]S(=O)(=O)NCC: C | 15.965